Reaction enthalpies from bond strengths (computed, isolated molecules, 298.15 K, bond dissociation enthalpies in kJ/mol, from a machine-learned potential, ±2 kJ/mol)

O=C(Cl)c1nnon1 + methane, C -> Cc1nnon1 + O=CCl; broken C-C in O=C(Cl)c1nnon1 420.3, C-H in methane, C 438.0; formed C-C in Cc1nnon1 493.4, C-H in O=CCl 381.5; ΔH 858.3 - 874.9 = -16.6 kJ/mol